## Calculated isomers of C8H11BN2O (gas phase, 298.15 K, machine-learned potential, ±0.02 eV)

isomer: ΔH relative to the lowest isomer listed (eV)
- CC(=O)NBCc1ccncc1: 0.000
- CC(=O)NCBc1ccncc1: 1.488